## Bond dissociation enthalpy by substituent (calculated, gas phase, 298.15 K, ±0.5 kcal/mol)

substituent: molecule; product; bond dissociation enthalpy (kcal/mol)
- H: CN(C)C(=O)CC1CO1; CN(C)[C]=O + [CH2]C1CO1; 82.8
- isopropyl: CC(C)CN(C)C(=O)CC1CO1; CC(C)CN(C)[C]=O + [CH2]C1CO1; 83.0
- 2-thienyl: CN(Cc1cccs1)C(=O)CC1CO1; CN([C]=O)Cc1cccs1 + [CH2]C1CO1; 83.5
- 2-furyl: CN(Cc1ccco1)C(=O)CC1CO1; CN([C]=O)Cc1ccco1 + [CH2]C1CO1; 83.8
- chloromethyl: CN(CCCl)C(=O)CC1CO1; CN([C]=O)CCCl + [CH2]C1CO1; 83.9

- isopropenyl: C=C(C)CBS; C=C(C)[CH]BS + [H]; 80.6
- methylsulfinyl: CS(=O)CBS; CS(=O)[CH]BS + [H]; 90.7
- aminomethyl: NCCBS; NC[CH]BS + [H]; 91.1
- carboxy: O=C(O)CBS; O=C(O)[CH]BS + [H]; 92.3
- H: CBS; [CH2]BS + [H]; 95.5

- carboxy: O=C(O)COCC(F)(F)F; [CH2]C(=O)O + [O]CC(F)(F)F; 80.2
- mercapto: FC(F)(F)COCS; [O]CC(F)(F)F + [CH2]S; 81.0
- carbamoyl: NC(=O)COCC(F)(F)F; [CH2]C(N)=O + [O]CC(F)(F)F; 83.3
- cyclobutyl: FC(F)(F)COCC1CCC1; [O]CC(F)(F)F + [CH2]C1CCC1; 86.2
- fluoro: FCOCC(F)(F)F; [CH2]F + [O]CC(F)(F)F; 94.2